A relaxed molecule: computed positions (Å); atoms in the order of the SMILES, hydrogens last

## C[C@H]1CC[C@@H](c2ccncc2)C1

Bonds of each atom but hydrogen, with their lengths:
C1: C2 1.517, H13 1.090, H14 1.090, H15 1.092
C2: C1 1.517, C3 1.526, C12 1.527, H16 1.096
C3: C2 1.526, C4 1.530, H17 1.095, H18 1.089
C4: C3 1.530, C5 1.557, H19 1.090, H20 1.089
C5: C4 1.557, C6 1.503, C12 1.546, H21 1.091
C6: C5 1.503, C7 1.391, C11 1.396
C7: C6 1.391, C8 1.391, H22 1.081
C8: C7 1.391, N9 1.333, H23 1.083
N9: C8 1.333, C10 1.337
C10: N9 1.337, C11 1.387, H24 1.083
C11: C6 1.396, C10 1.387, H25 1.083
C12: C2 1.527, C5 1.546, H26 1.094, H27 1.090

Angles: C1–C2–C3 114°, C1–C2–C12 114°, C3–C2–C12 102°, C2–C3–C4 104°, C3–C4–C5 106°, C4–C5–C6 114°, C4–C5–C12 105°, C6–C5–C12 112°, C5–C6–C7 122°, C5–C6–C11 121°, C7–C6–C11 117°, C6–C7–C8 120°, C7–C8–N9 124°, C8–N9–C10 116°, N9–C10–C11 124°, C6–C11–C10 120°, C2–C12–C5 105°

atom	x (Å)	y (Å)	z (Å)
C1	-0.877	3.217	-0.774
C2	-0.673	2.136	0.270
C3	-1.822	1.137	0.379
C4	-1.234	-0.018	1.193
C5	0.289	-0.031	0.869
C6	0.763	-1.296	0.210
C7	1.868	-1.998	0.679
C8	2.276	-3.154	0.021
N9	1.666	-3.653	-1.054
C10	0.602	-2.977	-1.501
C11	0.122	-1.815	-0.916
C12	0.511	1.216	-0.017
H13	-0.010	3.874	-0.842
H14	-1.748	3.832	-0.546
H15	-1.032	2.766	-1.756
H16	-0.527	2.602	1.251
H17	-2.084	0.797	-0.628
H18	-2.721	1.559	0.827
H19	-1.375	0.166	2.258
H20	-1.704	-0.975	0.969
H21	0.851	0.088	1.796
H22	2.409	-1.653	1.549
H23	3.134	-3.708	0.380
H24	0.111	-3.390	-2.373
H25	-0.747	-1.324	-1.336
H26	0.478	0.925	-1.071
H27	1.480	1.683	0.161